**Enthalpies of isomers of C10H18Si, computed (isolated molecules, 298.15 K, from a machine-learned potential, ±0.9 kJ/mol)**

isomer	ΔH relative to the lowest isomer listed (kJ/mol)
C=CCC(=C)/C=C\[Si](C)(C)C	18.9
C=CCC(=C)/C=C/[Si](C)(C)C	0.0